## Calculated geometry (gas phase, Å, at the energy minimum)

30
C14H15N
H -2.26 -2.05 -1.54
H 2.65 -2.08 3.34
C -0.08 -0.07 0.17
C 1.36 -1.19 1.88
C -3.31 0.55 -3.70
H 0.60 -1.95 2.00
C 3.30 0.77 1.64
C -1.85 1.23 -0.86
C 3.50 -0.28 2.54
C 1.15 -0.14 0.98
C -0.67 -1.22 -0.36
C 2.14 0.83 0.88
H -4.21 0.61 -4.32
H 4.61 -0.90 4.12
H -2.31 2.20 -1.04
C -2.43 0.08 -1.39
H 2.02 1.65 0.17
H -2.64 -0.19 -4.14
C -3.66 0.17 -2.26
C -0.70 1.16 -0.10
H -0.20 -2.18 -0.19
N 4.69 -0.38 3.26
H -2.81 1.51 -3.74
H -4.18 -0.78 -2.25
H -4.34 0.92 -1.85
C 2.51 -1.26 2.65
C -1.82 -1.14 -1.13
H 4.06 1.53 1.53
H 5.15 0.50 3.41
H -0.28 2.07 0.33
SMILES: CCc1ccc(-c2ccc(N)cc2)cc1

24
C10H12O2
H 1.68 0.43 -1.34
C 0.08 1.14 -0.10
C -1.08 0.80 0.60
O 1.61 2.78 -0.82
C 2.05 4.14 -0.84
H 1.26 4.78 -1.23
H -0.96 -3.46 -0.94
H -0.99 -3.17 2.11
H 2.91 4.16 -1.49
O -0.07 3.44 0.51
C -1.52 -0.52 0.60
C 0.34 -1.15 -0.78
H -1.62 1.57 1.12
H -1.02 -4.70 1.23
C -1.27 -2.94 -0.03
H 0.89 -1.91 -1.32
C -0.82 -1.51 -0.08
C 0.79 0.16 -0.79
C -0.69 -3.66 1.19
H -2.36 -2.98 0.02
H 2.31 4.47 0.16
H 0.40 -3.66 1.16
H -2.42 -0.78 1.14
C 0.50 2.56 -0.09
SMILES: CCc1ccc(C(=O)OC)cc1

24
C10H14
H 0.83 -3.01 -3.61
C -1.35 1.65 1.99
H 0.31 1.70 3.38
H 1.99 -1.03 -2.62
H -0.62 2.32 -0.55
H 2.00 -2.38 -1.50
H -2.00 2.37 1.49
C 0.32 0.52 -1.24
H -0.55 -0.94 2.21
H 0.63 -2.32 0.55
H 0.29 3.04 2.24
C -0.68 0.79 0.96
C -0.34 2.40 2.86
H -1.98 1.03 2.62
C -0.31 -0.53 1.24
H 0.55 0.94 -2.21
C 0.36 -1.30 0.31
C 0.33 -2.39 -2.86
C 1.35 -1.65 -1.99
H -0.30 -3.03 -2.25
C -0.35 1.30 -0.30
H -0.31 -1.68 -3.38
C 0.68 -0.79 -0.95
H -0.84 3.01 3.60
SMILES: CCc1ccc(CC)cc1